**Deprotonation enthalpies (calculated, isolated molecules, 298.15 K)**

CC(C)(CNO)C1CC(F)([N+](=O)[O-])CN1C(=O)OC1CCCC1 (±0.8 kcal/mol)

{"ion_formed": "CC(C)(C[N-]O)C1CC(F)([N+](=O)[O-])CN1C(=O)OC1CCCC1", "atom": "N", "deprotonation_enthalpy_kcal_per_mol": 359.1}
{"ion_formed": "CC(C)(CN[O-])C1CC(F)([N+](=O)[O-])CN1C(=O)OC1CCCC1", "atom": "O", "deprotonation_enthalpy_kcal_per_mol": 362.0}

CC(=O)CC(=O)NCC=O (±0.5 kcal/mol)

{"ion_formed": "CC(=O)[CH-]C(=O)NCC=O", "atom": "C", "deprotonation_enthalpy_kcal_per_mol": 334.0}
{"ion_formed": "CC(=O)CC(=O)[N-]CC=O", "atom": "N", "deprotonation_enthalpy_kcal_per_mol": 344.3}
{"ion_formed": "CC(=O)CC(=O)N[CH-]C=O", "atom": "C", "deprotonation_enthalpy_kcal_per_mol": 346.2}
{"ion_formed": "[CH2-]C(=O)CC(=O)NCC=O", "atom": "C", "deprotonation_enthalpy_kcal_per_mol": 346.8}

Nc1ccc(CCBr)cc1 (±0.5 kcal/mol)

{"ion_formed": "[NH-]c1ccc(CCBr)cc1", "atom": "N", "deprotonation_enthalpy_kcal_per_mol": 361.0}

NCc1cnnc(O)c1 (±0.5 kcal/mol)

{"ion_formed": "NCc1cnnc([O-])c1", "atom": "O", "deprotonation_enthalpy_kcal_per_mol": 341.4}
{"ion_formed": "[NH-]Cc1cnnc(O)c1", "atom": "N", "deprotonation_enthalpy_kcal_per_mol": 378.6}

NC[SiH3] (±0.4 kcal/mol)

{"ion_formed": "[NH-]C[SiH3]", "atom": "N", "deprotonation_enthalpy_kcal_per_mol": 389.4}

CC(=O)OC(CC#N)C1CO1 (±0.5 kcal/mol)

{"ion_formed": "CC(=O)OC([CH-]C#N)C1CO1", "atom": "C", "deprotonation_enthalpy_kcal_per_mol": 356.1}
{"ion_formed": "[CH2-]C(=O)OC(CC#N)C1CO1", "atom": "C", "deprotonation_enthalpy_kcal_per_mol": 358.4}